Calculated conformers (isolated molecules, atoms numbered as in the SMILES, hydrogens last, ±0.1 kcal/mol)

C=C(OC(F)(F)F)c1c(C)c(NCc2nn[nH]n2)cc2ncsc12:

conformer	shape	ΔE (kcal/mol)
1	C1-C2-O3-C4 -7°; C2-O3-C4-F5 -58°; C1-C2-C8-C9 121°; C9-C11-N12-C13 164°; C11-N12-C13-C14 -61°	0.00
2	C1-C2-O3-C4 -128°; C2-O3-C4-F5 -79°; C1-C2-C8-C9 -120°; C9-C11-N12-C13 -169°; C11-N12-C13-C14 173°	0.13
3	C1-C2-O3-C4 -102°; C2-O3-C4-F5 -179°; C1-C2-C8-C9 -123°; C9-C11-N12-C13 -165°; C11-N12-C13-C14 61°	0.36
4	C1-C2-O3-C4 -128°; C2-O3-C4-F5 45°; C1-C2-C8-C9 -119°; C9-C11-N12-C13 165°; C11-N12-C13-C14 -169°	0.39
5	C1-C2-O3-C4 129°; C2-O3-C4-F5 -44°; C1-C2-C8-C9 -67°; C9-C11-N12-C13 -167°; C11-N12-C13-C14 168°	1.41

C=C(OC(F)(F)F)c1cc(/C=N/O)c[nH]1:

conformer	shape	ΔE (kcal/mol)
1	C1-C2-O3-C4 1°; C2-O3-C4-F5 179°; C1-C2-C8-C9 0°; C9-C10-C11-N12 0°; C11-N12-O13-H20 -180°	0.00
2	C1-C2-O3-C4 78°; C2-O3-C4-F5 -70°; C1-C2-C8-C9 -8°; C9-C10-C11-N12 1°; C11-N12-O13-H20 -180°	0.47
3	C1-C2-O3-C4 0°; C2-O3-C4-F5 61°; C1-C2-C8-C9 0°; C9-C10-C11-N12 179°; C11-N12-O13-H20 180°	0.73

C=C(OC(F)(F)F)c1cc(/C=N\O)c[nH]1:

conformer	shape	ΔE (kcal/mol)
1	C1-C2-O3-C4 1°; C2-O3-C4-F5 61°; C1-C2-C8-C9 0°; C9-C10-C11-N12 180°; C11-N12-O13-H20 180°	0.00
2	C1-C2-O3-C4 9°; C2-O3-C4-F5 57°; C1-C2-C8-C9 9°; C9-C10-C11-N12 -180°; C11-N12-O13-H20 -180°	0.02
3	C1-C2-O3-C4 66°; C2-O3-C4-F5 -72°; C1-C2-C8-C9 2°; C9-C10-C11-N12 180°; C11-N12-O13-H20 180°	0.52
4	C1-C2-O3-C4 0°; C2-O3-C4-F5 180°; C1-C2-C8-C9 0°; C9-C10-C11-N12 0°; C11-N12-O13-H20 -180°	0.69

C=C(OC(F)(F)F)c1ccncn1:

conformer	shape	ΔE (kcal/mol)
1	C1-C2-O3-C4 -1°; C2-O3-C4-F5 -61°; C1-C2-C8-C9 180°	0.00
2	C1-C2-O3-C4 -79°; C2-O3-C4-F5 -174°; C1-C2-C8-C9 -178°	0.43
3	C1-C2-O3-C4 -7°; C2-O3-C4-F5 -58°; C1-C2-C8-C9 -31°	3.71
4	C1-C2-O3-C4 -96°; C2-O3-C4-F5 -51°; C1-C2-C8-C9 25°	3.86

C=C(OC(F)(F)F)c1cncs1:

conformer	shape	ΔE (kcal/mol)
1	C1-C2-O3-C4 5°; C2-O3-C4-F5 -63°; C1-C2-C8-C9 -175°	0.00
2	C1-C2-O3-C4 -78°; C2-O3-C4-F5 -173°; C1-C2-C8-C9 -179°	0.25
3	C1-C2-O3-C4 -9°; C2-O3-C4-F5 -57°; C1-C2-C8-C9 -27°	0.60
4	C1-C2-O3-C4 -89°; C2-O3-C4-F5 -56°; C1-C2-C8-C9 26°	1.16

C=C(OC(N)=O)c1nnno1:

conformer	shape	ΔE (kcal/mol)
1	C1-C2-O3-C4 -117°; C2-O3-C4-N5 -172°; O3-C4-N5-H14 169°; C1-C2-C7-N8 -168°	0.00
2	C1-C2-O3-C4 -89°; C2-O3-C4-N5 -51°; O3-C4-N5-H14 -27°; C1-C2-C7-N8 165°; hydrogen bond N5-H···N8 2.12 Å	6.23
3	C1-C2-O3-C4 -118°; C2-O3-C4-N5 16°; O3-C4-N5-H14 172°; C1-C2-C7-N8 15°	6.23
4	C1-C2-O3-C4 -114°; C2-O3-C4-N5 18°; O3-C4-N5-H14 170°; C1-C2-C7-N8 -176°	6.85